**Electron affinities of radicals, computed (gas phase, 298.15 K, machine-learned potential, ±0.4 kcal/mol)**

radical: anion; electron affinity (kcal/mol)
[NH]CCC=NCS: [NH-]CCC=NCS; 26.1
NCCC=NC[S]: NCCC=NC[S-]; 54.8